A distorted molecule: calculated positions (bohr) and forces (hartree/bohr, ±0.00018); atoms in the order of the SMILES, hydrogens last

## COC[C@H]1CCC=C[C@H]1C1CC1

Energy above the relaxed shape: 0.0122 hartree

30
positions, forces
C -3.441 5.127 2.659 0.0000 0.0000 0.0005
O -3.186 2.875 1.269 0.0000 -0.0002 0.0001
C -1.111 2.992 -0.403 0.0005 0.0000 -0.0001
C -0.831 0.479 -1.735 0.0012 0.0017 0.0013
C 1.253 0.581 -3.725 0.0010 -0.0002 0.0007
C 1.179 -1.782 -5.368 -0.0002 -0.0004 -0.0001
C 0.875 -4.130 -3.805 0.0000 0.0004 0.0005
C 0.192 -4.102 -1.377 0.0013 -0.0004 0.0011
C -0.377 -1.732 0.091 -0.0238 -0.0066 -0.0029
C 1.520 -1.308 2.081 0.0982 0.0253 -0.0506
C 1.766 -2.850 4.356 -0.0107 -0.0164 0.0159
C 1.112 -0.089 4.518 -0.0177 0.0080 0.0179
H -5.068 4.913 3.893 0.0001 0.0000 -0.0001
H -1.757 5.487 3.808 -0.0002 0.0000 -0.0002
H -3.744 6.747 1.409 0.0001 0.0001 -0.0001
H 0.618 3.457 0.647 -0.0001 -0.0001 0.0000
H -1.423 4.495 -1.800 0.0001 0.0000 0.0000
H -2.618 0.103 -2.711 0.0002 -0.0004 0.0004
H 3.092 0.713 -2.790 -0.0004 -0.0001 -0.0001
H 1.053 2.268 -4.892 -0.0004 0.0004 -0.0003
H -0.386 -1.649 -6.715 0.0000 -0.0001 0.0001
H 2.895 -1.925 -6.504 0.0002 0.0001 0.0000
H 1.238 -5.926 -4.721 -0.0002 0.0002 0.0001
H 0.068 -5.872 -0.350 0.0000 0.0003 -0.0002
H -2.118 -2.033 1.166 -0.0064 -0.0016 -0.0047
H 3.531 -0.814 1.201 -0.0424 -0.0102 0.0172
H 0.252 -4.195 4.616 -0.0007 -0.0006 0.0060
H 3.580 -3.455 5.066 0.0004 0.0003 -0.0043
H -0.836 0.408 4.866 -0.0007 -0.0003 0.0061
H 2.492 1.168 5.341 0.0008 0.0008 -0.0041